## Geometry of CC#C[C@@H](C=O)/C=C/c1ccccc1, C13H12O (calculated, isolated molecules, Å, at the energy minimum)

26
C13H12O
C -3.3367 -2.0781 0.5169
C -2.5241 -0.9849 0.2567
C 1.7496 2.1013 -0.2548
H 4.8519 2.6010 0.4167
H -0.9523 -4.3642 1.2612
H -0.0041 3.2470 -0.4694
C -0.5558 1.1840 -0.5089
H -1.5703 1.3761 -0.8370
C -0.5841 -2.3230 0.7194
H 4.1998 1.6777 1.7706
H -2.9769 -0.0390 -0.0061
H -4.4103 -1.9758 0.4455
C 0.5099 2.3915 -2.3348
H 0.8128 -0.1246 0.3508
C 4.2204 1.7566 0.6855
C -2.7771 -3.3022 0.8759
H 0.4911 -2.4171 0.8002
H -3.4139 -4.1510 1.0796
H 1.1622 1.6315 -2.7988
C 2.8707 1.9366 0.1597
H 4.6726 0.8513 0.2855
C -1.3969 -3.4204 0.9786
C -0.2230 0.0242 0.0647
C -1.1316 -1.0929 0.3462
C 0.4156 2.2997 -0.8130
O -0.0997 3.1946 -2.9909

Rotational constants (GHz): 1.066, 0.322, 0.258